# Calculated conformers of CC(=O)O/N=C\C=C/CN (gas phase, atoms numbered as in the SMILES, hydrogens last, from a machine-learned potential, ±0.4 kJ/mol)

| conformer | shape | relative energy (kJ/mol) |
| --- | --- | --- |
| 1 | C1-C2-O4-N5 0°; C2-O4-N5-C6 179°; N5-C6-C7-C8 178°; C7-C8-C9-N10 128°; C8-C9-N10-H19 173° | 0.0 |
| 2 | C1-C2-O4-N5 1°; C2-O4-N5-C6 -178°; N5-C6-C7-C8 -179°; C7-C8-C9-N10 -118°; C8-C9-N10-H19 -62° | 0.3 |
| 3 | C1-C2-O4-N5 180°; C2-O4-N5-C6 178°; N5-C6-C7-C8 179°; C7-C8-C9-N10 124°; C8-C9-N10-H19 174° | 3.0 |
| 4 | C1-C2-O4-N5 1°; C2-O4-N5-C6 179°; N5-C6-C7-C8 177°; C7-C8-C9-N10 47°; C8-C9-N10-H19 59° | 3.3 |